**Molecules in contact, computed (gas phase, best geometry found, against the relaxed molecules far apart, ±0.1 kcal/mol)**

pair: interaction energy (kcal/mol), closest contact
- F/C=C/OCBr with fluoroform (FC(F)F): -0.4, O···H 2.53 Å
- dimethylamine (CNC) with tetrahydrofuran (C1CCOC1): -4.4, H···O 2.09 Å
- O=C(Br)C[SiH3] with benzene (c1ccccc1): -5.3, H···C 2.67 Å
- C[C@@](N)(O)Cl with furan (c1ccoc1): -6.7, H···O 1.90 Å
- [C-]#[N+]CC(C)=O with dimethyl ether (COC): -6.7, O···H 2.59 Å
- CO[C@@H]1CC1=O with 2-pyridone (O=c1cccc[nH]1): -10.4, O···H 1.90 Å
- OC=O with phenol (Oc1ccccc1): -10.4, H···O 1.85 Å
- N/N=C/S with hydrogen fluoride (F): -11.7, N···H 1.67 Å